Conformers, computed (isolated molecules, atoms numbered as in the SMILES, hydrogens last, machine-learned potential, ±0.1 kcal/mol):

CC(=O)N[C@H]1C[C@H]2NCS[C@@H]2C1

conformer,shape,energy above the lowest (kcal/mol)
1,C1-C2-N4-C5 178°; C2-N4-C5-C6 -64°,0.00
2,C1-C2-N4-C5 177°; C2-N4-C5-C6 163°,0.52
3,C1-C2-N4-C5 177°; C2-N4-C5-C6 71°,0.77
4,C1-C2-N4-C5 -11°; C2-N4-C5-C6 163°,2.95
5,C1-C2-N4-C5 178°; C2-N4-C5-C6 164°,3.15

CC(=O)N[C@H]1C[C@@H]2NNC[C@H]2SCC[C@@H]1CCc1cccnc1

conformer,shape,energy above the lowest (kcal/mol)
1,C1-C2-N4-C5 -177°; C2-N4-C5-C6 80°; C14-C15-C16-C17 65°; C15-C16-C17-C18 180°; C16-C17-C18-C19 86°,0.00
2,C1-C2-N4-C5 -173°; C2-N4-C5-C6 77°; C14-C15-C16-C17 81°; C15-C16-C17-C18 -175°; C16-C17-C18-C19 -86°,1.14
3,C1-C2-N4-C5 -176°; C2-N4-C5-C6 80°; C14-C15-C16-C17 97°; C15-C16-C17-C18 69°; C16-C17-C18-C19 72°,1.37
4,C1-C2-N4-C5 -172°; C2-N4-C5-C6 76°; C14-C15-C16-C17 63°; C15-C16-C17-C18 178°; C16-C17-C18-C19 -84°,3.69
5,C1-C2-N4-C5 -171°; C2-N4-C5-C6 106°; C14-C15-C16-C17 -74°; C15-C16-C17-C18 75°; C16-C17-C18-C19 46°,5.83

CC(=O)N[C@H]1C[C@@H]2NNC[C@@H]2SCC[C@H]1CCc1cccnc1

conformer,shape,energy above the lowest (kcal/mol)
1,C1-C2-N4-C5 -179°; C2-N4-C5-C6 105°; C14-C15-C16-C17 -67°; C15-C16-C17-C18 -61°; C16-C17-C18-C19 119°,0.00
2,C1-C2-N4-C5 -179°; C2-N4-C5-C6 122°; C14-C15-C16-C17 -139°; C15-C16-C17-C18 -57°; C16-C17-C18-C19 -76°,0.33
3,C1-C2-N4-C5 177°; C2-N4-C5-C6 84°; C14-C15-C16-C17 -76°; C15-C16-C17-C18 72°; C16-C17-C18-C19 -117°,0.46
4,C1-C2-N4-C5 8°; C2-N4-C5-C6 89°; C14-C15-C16-C17 -168°; C15-C16-C17-C18 59°; C16-C17-C18-C19 -99°,1.50
5,C1-C2-N4-C5 -177°; C2-N4-C5-C6 154°; C14-C15-C16-C17 -62°; C15-C16-C17-C18 -173°; C16-C17-C18-C19 86°,2.59

CC(=O)N[C@H]1C[C@H]2O[C@H]2[C@H](CCO)C[C@@H]1C(C)(C)C

conformer,shape,energy above the lowest (kcal/mol)
1,C1-C2-N4-C5 -177°; C2-N4-C5-C6 94°; C9-C10-C11-C12 171°; C10-C11-C12-O13 77°; C11-C12-O13-H34 66°; hydrogen bond N4-H···O8 2.25 Å,0.00
2,C1-C2-N4-C5 -178°; C2-N4-C5-C6 144°; C9-C10-C11-C12 66°; C10-C11-C12-O13 179°; C11-C12-O13-H34 64°; hydrogen bond N4-H···O8 2.01 Å,0.63
3,C1-C2-N4-C5 179°; C2-N4-C5-C6 147°; C9-C10-C11-C12 -70°; C10-C11-C12-O13 179°; C11-C12-O13-H34 -59°; hydrogen bond N4-H···O8 1.99 Å,1.31
4,C1-C2-N4-C5 -173°; C2-N4-C5-C6 80°; C9-C10-C11-C12 65°; C10-C11-C12-O13 -70°; C11-C12-O13-H34 76°; hydrogen bond O13-H···O8 2.06 Å,1.77
5,C1-C2-N4-C5 -179°; C2-N4-C5-C6 -59°; C9-C10-C11-C12 51°; C10-C11-C12-O13 52°; C11-C12-O13-H34 -77°; hydrogen bond O13-H···O8 2.18 Å,3.16